# Calculated vibrations of CS[C@@H]1CCCC[C@@H]1Cl, C7H13ClS (gas phase, harmonic)

Frequencies (harmonic, cm-1): 63, 101, 140, 167, 184, 225, 284, 290, 349, 373, 472, 514, 569, 707, 739, 763, 836, 851, 905, 919, 925, 975, 990, 1022, 1051, 1077, 1101, 1103, 1165, 1207, 1237, 1251, 1301, 1305, 1333, 1348, 1359, 1371, 1383, 1394, 1394, 1478, 1481, 1487, 1492, 1494, 1506, 3008, 3017, 3022, 3042, 3046, 3049, 3080, 3092, 3096, 3099, 3108, 3127, 3144
Zero-point energy: 5.183 eV
Entropy at 298.15 K (vibrations below 60 cm^-1 counted as 60): 410.9 J/(mol K)
Rotational constants (GHz): 1.628, 0.921, 0.687